Conformers, computed (isolated molecules, atoms numbered as in the SMILES, hydrogens last, from a machine-learned potential, ±0.4 kJ/mol)

**OCC/C=C(/C1CC1)C(F)(F)F**

| conformer | shape | ΔE (kJ/mol) |
| --- | --- | --- |
| 1 | H13-O1-C2-C3 46°; O1-C2-C3-C4 57°; C2-C3-C4-C5 -114°; C4-C5-C6-C7 -95°; C4-C5-C9-F10 -177° | 0.00 |
| 2 | H13-O1-C2-C3 -175°; O1-C2-C3-C4 61°; C2-C3-C4-C5 110°; C4-C5-C6-C7 -96°; C4-C5-C9-F10 -51° | 0.27 |
| 3 | H13-O1-C2-C3 68°; O1-C2-C3-C4 175°; C2-C3-C4-C5 102°; C4-C5-C6-C7 -97°; C4-C5-C9-F10 -46° | 1.39 |
| 4 | H13-O1-C2-C3 -77°; O1-C2-C3-C4 59°; C2-C3-C4-C5 102°; C4-C5-C6-C7 -96°; C4-C5-C9-F10 -47° | 2.04 |
| 5 | H13-O1-C2-C3 176°; O1-C2-C3-C4 173°; C2-C3-C4-C5 105°; C4-C5-C6-C7 -97°; C4-C5-C9-F10 -166° | 2.59 |

**OCC/C=C(\C1CC1)C(F)(F)F**

| conformer | shape | ΔE (kJ/mol) |
| --- | --- | --- |
| 1 | H13-O1-C2-C3 -64°; O1-C2-C3-C4 63°; C2-C3-C4-C5 -116°; C4-C5-C6-C7 120°; C4-C5-C9-F10 129° | 0.00 |
| 2 | H13-O1-C2-C3 -176°; O1-C2-C3-C4 66°; C2-C3-C4-C5 -122°; C4-C5-C6-C7 119°; C4-C5-C9-F10 -111° | 1.87 |
| 3 | H13-O1-C2-C3 177°; O1-C2-C3-C4 -63°; C2-C3-C4-C5 -130°; C4-C5-C6-C7 -48°; C4-C5-C9-F10 -128° | 3.90 |
| 4 | H13-O1-C2-C3 177°; O1-C2-C3-C4 -61°; C2-C3-C4-C5 -121°; C4-C5-C6-C7 124°; C4-C5-C9-F10 10° | 4.17 |
| 5 | H13-O1-C2-C3 -178°; O1-C2-C3-C4 66°; C2-C3-C4-C5 -114°; C4-C5-C6-C7 -57°; C4-C5-C9-F10 -130° | 5.40 |

**OCC/C=C(/C1CCC1)C1CC1**

| conformer | shape | ΔE (kJ/mol) |
| --- | --- | --- |
| 1 | H13-O1-C2-C3 53°; O1-C2-C3-C4 -61°; C2-C3-C4-C5 118°; C4-C5-C6-C7 -118°; C4-C5-C10-C11 -51° | 0.00 |
| 2 | H13-O1-C2-C3 -54°; O1-C2-C3-C4 62°; C2-C3-C4-C5 -117°; C4-C5-C6-C7 -6°; C4-C5-C10-C11 121° | 2.00 |
| 3 | H13-O1-C2-C3 -50°; O1-C2-C3-C4 63°; C2-C3-C4-C5 -108°; C4-C5-C6-C7 112°; C4-C5-C10-C11 -123° | 3.61 |
| 4 | H13-O1-C2-C3 -62°; O1-C2-C3-C4 -175°; C2-C3-C4-C5 -114°; C4-C5-C6-C7 119°; C4-C5-C10-C11 123° | 5.92 |
| 5 | H13-O1-C2-C3 62°; O1-C2-C3-C4 -180°; C2-C3-C4-C5 -114°; C4-C5-C6-C7 -119°; C4-C5-C10-C11 -54° | 7.43 |